# Calculated proton affinities (isolated molecules, 298.15 K, ±2 kJ/mol)

## O=C(O)c1cccc2cc(Cl)[nH]c12

| ion formed | atom | proton affinity (kJ/mol) |
| --- | --- | --- |
| OC(=[OH+])c1cccc2cc(Cl)[nH]c12 | O | 829 |

## Cc1ccnc(C=O)c1

| ion formed | atom | proton affinity (kJ/mol) |
| --- | --- | --- |
| Cc1cc[nH+]c(C=O)c1 | N | 928 |
| Cc1ccnc(C=[OH+])c1 | O | 850 |

## CC(=O)OC1CCC(C#N)C(Cl)C1

| ion formed | atom | proton affinity (kJ/mol) |
| --- | --- | --- |
| CC(=[OH+])OC1CCC(C#N)C(Cl)C1 | O | 826 |
| CC(=O)OC1CCC(C#[NH+])C(Cl)C1 | N | 796 |
| CC(=O)[OH+]C1CCC(C#N)C(Cl)C1 | O | 733 |

## CC(N)C[Si](C)(C)C

| ion formed | atom | proton affinity (kJ/mol) |
| --- | --- | --- |
| CC([NH3+])C[Si](C)(C)C | N | 940 |

## O=C(O)C1CC(c2ccccc2)C(=O)O1

| ion formed | atom | proton affinity (kJ/mol) |
| --- | --- | --- |
| O=C(O)C1CC(c2ccccc2)C(=[OH+])O1 | O | 852 |
| O=C1OC(C(O)=[OH+])CC1c1ccccc1 | O | 810 |
| O=C(O)C1CC(c2ccccc2)C(=O)[OH+]1 | O | 786 |
| O=C([OH2+])C1CC(c2ccccc2)C(=O)O1 | O | 722 |

## CC(=O)CC=CC(F)(F)F

| ion formed | atom | proton affinity (kJ/mol) |
| --- | --- | --- |
| CC(=[OH+])CC=CC(F)(F)F | O | 810 |